## Geometry (calculated, gas phase, Å, at the energy minimum)

20
C7H9BrO3
H -0.317 0.342 2.200
C 0.052 0.503 -1.203
C -0.090 -1.411 0.952
C 0.126 0.059 1.248
Br 0.707 -2.482 2.371
H 1.198 0.263 1.306
H 0.329 -2.869 -0.580
H 0.368 -1.171 -2.466
H -1.578 0.703 0.121
H 1.587 -1.662 -0.350
C -0.507 0.929 0.140
C -0.101 -0.962 -1.508
O 0.611 1.264 -1.973
H -1.151 -1.655 0.988
C -0.402 2.404 0.538
C 0.506 -1.813 -0.384
H -1.170 -1.178 -1.590
H 0.487 2.730 -1.093
O -0.854 2.771 1.588
O 0.198 3.237 -0.306
SMILES: O=C(O)[C@@H]1C[C@H](Br)CCC1=O

15
C4H8FOP
H -0.616 1.892 -0.713
O -0.476 0.200 1.759
C -0.918 -0.622 0.619
C 1.596 0.053 -0.533
H -0.338 1.461 -2.413
P -0.085 -0.491 -1.009
H -1.867 1.042 -1.646
H 2.192 -0.796 -0.209
H 2.059 0.483 -1.422
H -0.912 -1.682 2.597
H -2.000 -0.668 0.536
C -0.795 1.138 -1.479
H 1.567 0.798 0.259
F 0.933 -1.636 1.821
C -0.340 -1.172 1.833
SMILES: CP(C)[C@@H]1O[C@@H]1F

24
C9H13NO
H 1.880 -0.902 -2.789
C -0.092 0.326 2.204
H 0.412 2.402 2.815
H 1.439 -2.514 -0.950
C 0.935 -0.879 -2.249
H 0.694 -3.014 -2.464
C -0.410 1.710 2.703
H -1.838 1.133 1.120
C -0.785 1.306 1.305
H -0.474 2.836 -0.170
C 0.656 -2.271 -1.668
C 1.085 0.127 -1.127
H -0.671 -0.496 2.594
C -0.020 1.900 0.155
H 1.004 2.107 0.462
H -2.677 -2.373 0.000
H -0.772 0.828 -1.517
H 0.143 -0.597 -2.942
C -0.648 -2.335 -1.010
H -1.200 1.822 3.429
O 2.066 0.120 -0.401
H 0.937 0.098 1.969
C -1.730 -2.344 -0.478
N 0.065 1.012 -0.992
SMILES: C#CCCC(=O)NCC1CC1